Reaction enthalpies from bond strengths, calculated (isolated molecules, 298.15 K, bond dissociation enthalpies in kJ/mol, from a machine-learned potential, ±2 kJ/mol)

Cc1ncccc1Cl + S (hydrogen sulfide) → Cc1nccc(S)c1Cl + [H][H] (hydrogen)
Broken: C-H in Cc1ncccc1Cl 476, S-H in S (hydrogen sulfide) 380
Formed: C-S in Cc1nccc(S)c1Cl 375, H-H in [H][H] (hydrogen) 435
ΔH = 856 - 810 = 46 kJ/mol

CCN1CCC(F)CC1 + N (ammonia) → CCN (ethylamine) + FC1CCNCC1
Broken: C-N in CCN1CCC(F)CC1 336, N-H in N (ammonia) 449
Formed: C-N in CCN (ethylamine) 356, N-H in FC1CCNCC1 399
ΔH = 785 - 755 = 30 kJ/mol

O=CCOC(=O)C(O)Br + ClCl (chlorine) → O=CCl + O=C(OCCl)C(O)Br
Broken: C-C in O=CCOC(=O)C(O)Br 340, Cl-Cl in ClCl (chlorine) 242
Formed: C-Cl in O=CCl 347, C-Cl in O=C(OCCl)C(O)Br 344
ΔH = 582 - 691 = -109 kJ/mol